# Geometry and vibrations (calculated, gas phase, Å, at the energy minimum)

## FC/C=C/OCc1ccccc1, C10H11FO

23
FC/C=C/OCc1ccccc1
C -1.9171 -0.8788 -0.9935
H 3.9706 2.8091 -1.3935
H -3.8936 -1.5025 -1.5482
C 0.3692 -0.1876 -0.2345
C 2.5082 1.6186 -0.3719
C -1.1568 -1.5930 1.1723
C 1.3643 1.8807 0.2696
H 2.6844 0.6811 -0.8779
C -0.9243 -0.9068 -0.0181
H -0.3869 -1.6160 1.9325
H -4.2961 -2.7143 0.5691
H -2.5393 -2.7722 2.3107
C -3.1292 -1.5277 -0.7847
H -1.7400 -0.3455 -1.9185
H 3.2653 3.5690 0.0487
C -3.3550 -2.2090 0.4059
F 4.6894 2.1810 0.3611
C -2.3673 -2.2409 1.3856
C 3.5961 2.6268 -0.3871
H 1.2046 -0.7345 0.2098
H 0.5669 -0.0564 -1.3013
H 1.2109 2.8229 0.7793
O 0.2757 1.0960 0.3846

Frequencies (harmonic, cm-1): 6, 35, 68, 103, 120, 176, 273, 310, 355, 357, 410, 468, 506, 577, 629, 677, 710, 765, 821, 859, 864, 929, 961, 970, 989, 1004, 1009, 1011, 1017, 1020, 1050, 1109, 1164, 1174, 1198, 1236, 1251, 1253, 1273, 1318, 1337, 1363, 1370, 1413, 1417, 1491, 1518, 1520, 1538, 1637, 1659, 1703, 3021, 3058, 3071, 3110, 3176, 3178, 3189, 3190, 3199, 3209, 3210
Zero-point energy: 494 kJ/mol
Entropy at 298.15 K (vibrations below 60 cm^-1 counted as 60): 442.7 J/(mol K)
Rotational constants (GHz): 3.537, 0.309, 0.297

## FCCO/C=C/[SiH3], C4H9FOSi

16
FCCO/C=C/[SiH3]
O 0.9431 0.5718 -0.5063
H -1.4814 -3.7144 0.2815
C 0.2482 -0.5472 -0.8008
Si -1.5605 -2.6431 -0.7324
H -1.1390 -0.6094 0.7743
H 1.2708 2.9461 1.7653
H 0.6794 0.6319 1.5402
H -2.9880 -2.4416 -1.0533
C 0.5492 1.2695 0.6605
C -0.7760 -1.0893 -0.1261
H -0.8478 -3.0770 -1.9511
F 1.0784 3.4170 -0.1762
H -0.5002 1.5639 0.5895
C 1.4168 2.4863 0.7882
H 2.4655 2.2273 0.6525
H 0.6416 -0.9918 -1.7057

Frequencies (harmonic, cm-1): 50, 95, 132, 155, 159, 246, 292, 322, 467, 612, 647, 667, 813, 870, 874, 919, 953, 954, 983, 994, 1077, 1115, 1144, 1212, 1262, 1269, 1313, 1380, 1406, 1450, 1500, 1507, 1645, 2242, 2248, 2250, 3020, 3064, 3077, 3126, 3174, 3190
Zero-point energy: 322 kJ/mol
Entropy at 298.15 K (vibrations below 60 cm^-1 counted as 60): 389.2 J/(mol K)
Rotational constants (GHz): 9.029, 0.669, 0.659